Reaction enthalpies from bond strengths (calculated, isolated molecules, 298.15 K, bond dissociation enthalpies in kcal/mol, ±0.5 kcal/mol):

CCc1nc(C(C)(C)C)c[nH]1 + C (methane) -> CCc1nc(C)c[nH]1 + CC(C)C (isobutane): ΔH 5.3 kcal/mol
  broken: C-C in CCc1nc(C(C)(C)C)c[nH]1 106.7, C-H in C (methane) 104.7
  formed: C-C in CCc1nc(C)c[nH]1 109.3, C-H in CC(C)C (isobutane) 96.8